Calculated conformers of CN(C)[C@H]1CCC[C@H](C(=O)Nc2ccccc2)C[C@@](F)(/C=N/O)C1 (isolated molecules, atoms numbered as in the SMILES, hydrogens last, ±0.004 eV):

conformer: shape | energy above the lowest (eV)
- 1: C1-N2-C4-C5 169°; C7-C8-C9-O10 -16°; C8-C9-N11-C12 174°; C9-N11-C12-C13 -169°; C18-C19-C21-N22 7°; hydrogen bond N11-H···N22 2.13 Å | 0.000
- 2: C1-N2-C4-C5 -69°; C7-C8-C9-O10 -84°; C8-C9-N11-C12 -175°; C9-N11-C12-C13 177°; C18-C19-C21-N22 5° | 0.046
- 3: C1-N2-C4-C5 73°; C7-C8-C9-O10 -89°; C8-C9-N11-C12 -172°; C9-N11-C12-C13 -10°; C18-C19-C21-N22 6° | 0.076
- 4: C1-N2-C4-C5 164°; C7-C8-C9-O10 -84°; C8-C9-N11-C12 -177°; C9-N11-C12-C13 -178°; C18-C19-C21-N22 102° | 0.079
- 5: C1-N2-C4-C5 -69°; C7-C8-C9-O10 -20°; C8-C9-N11-C12 176°; C9-N11-C12-C13 -173°; C18-C19-C21-N22 -4° | 0.185